A relaxed molecule: calculated positions (Å); atoms in no particular order

atom x y z
H1 -2.43 -3.27 -1.86
C2 2.75 1.23 1.51
H3 0.52 0.93 -1.61
C4 -1.84 0.67 0.30
C5 3.19 1.77 0.31
H6 -2.20 -0.84 -1.99
H7 -0.08 -1.38 -1.23
H8 -3.82 0.17 -0.52
H9 1.20 0.16 2.54
H10 -3.97 -2.48 -1.57
H11 2.68 2.08 -1.75
C12 -2.97 -2.63 -1.16
C13 -2.25 -1.29 -1.00
C14 -0.82 -1.42 -0.44
C15 -0.63 -0.25 0.56
H16 -0.74 -0.64 1.57
C17 1.52 0.57 1.59
H18 5.30 1.74 -0.11
C19 1.14 1.01 -0.73
H20 3.37 1.31 2.39
C21 4.53 2.45 0.21
C22 -3.09 -3.34 0.11
C23 0.70 0.45 0.47
N24 -3.17 -3.88 1.13
H25 -2.07 1.30 1.16
C26 2.36 1.66 -0.81
H27 -1.63 1.33 -0.55
H28 4.84 2.86 1.17
H29 -3.29 -0.83 0.84
H30 4.51 3.26 -0.52
H31 -0.68 -2.37 0.08
C32 -2.95 -0.31 -0.06

Bonds of each atom but hydrogen, with their lengths:
C2: C5 1.39, C17 1.40, H20 1.08
C4: C15 1.54, H25 1.09, H27 1.10, C32 1.52
C5: C2 1.39, C21 1.51, C26 1.40
C12: H1 1.09, H10 1.09, C13 1.53, C22 1.46
C13: H6 1.09, C12 1.53, C14 1.54, C32 1.53
C14: H7 1.08, C13 1.54, C15 1.55, H31 1.09
C15: C4 1.54, C14 1.55, H16 1.09, C23 1.51
C17: C2 1.40, H9 1.08, C23 1.39
C19: H3 1.08, C23 1.40, C26 1.38
C21: C5 1.51, H18 1.10, H28 1.09, H30 1.09
C22: C12 1.46, N24 1.16
C23: C15 1.51, C17 1.39, C19 1.40
N24: C22 1.16
C26: C5 1.40, H11 1.08, C19 1.38
C32: C4 1.52, H8 1.09, C13 1.53, H29 1.09

Triple bond: C22#N24
Aromatic bonds: C2:C5, C2:C17, C5:C26, C17:C23, C19:C23, C19:C26

C13 [C@H]: H6, C12, C14 anticlockwise seen from C32

SMILES: Cc1ccc([C@H]2CC[C@H](CC#N)C2)cc1

Atoms in the order of the SMILES: C21, C5, C26, C19, C23, C15, C4, C32, C13, C12, C22, N24, C14, C17, C2